Computed conformers (isolated molecules, atoms numbered as in the SMILES, hydrogens last, ±0.004 eV):

Nc1cc(NS(=O)(=O)c2nn[nH]n2)c(F)nc1C(F)F

| conformer | shape | energy above the lowest (eV) |
| --- | --- | --- |
| 1 | H21-N1-C2-C3 23°; C3-C4-N5-S6 35°; C4-N5-S6-O7 169°; N5-S6-C9-N10 46°; N16-C17-C18-F19 -130° | 0.000 |
| 2 | H21-N1-C2-C3 24°; C3-C4-N5-S6 30°; C4-N5-S6-O7 -57°; N5-S6-C9-N10 57°; N16-C17-C18-F19 -128° | 0.001 |
| 3 | H21-N1-C2-C3 -145°; C3-C4-N5-S6 45°; C4-N5-S6-O7 -57°; N5-S6-C9-N10 -119°; N16-C17-C18-F19 124° | 0.123 |
| 4 | H21-N1-C2-C3 -146°; C3-C4-N5-S6 47°; C4-N5-S6-O7 -55°; N5-S6-C9-N10 -150°; N16-C17-C18-F19 6° | 0.127 |
| 5 | H21-N1-C2-C3 25°; C3-C4-N5-S6 -123°; C4-N5-S6-O7 13°; N5-S6-C9-N10 -47°; N16-C17-C18-F19 -127° | 0.186 |

Nc1cc(O)cc(B(O)O)c1OCc1ccncn1

| conformer | shape | energy above the lowest (eV) |
| --- | --- | --- |
| 1 | H20-N1-C2-C3 -25°; C3-C4-O5-H23 0°; C6-C7-B8-O9 -11°; C7-B8-O9-H25 179°; C7-B8-O10-H26 3° | 0.000 |
| 2 | H20-N1-C2-C3 154°; C3-C4-O5-H23 -180°; C6-C7-B8-O9 17°; C7-B8-O9-H25 5°; C7-B8-O10-H26 -2° | 0.090 |
| 3 | H20-N1-C2-C3 -157°; C3-C4-O5-H23 179°; C6-C7-B8-O9 161°; C7-B8-O9-H25 0°; C7-B8-O10-H26 -4° | 0.094 |
| 4 | H20-N1-C2-C3 26°; C3-C4-O5-H23 -180°; C6-C7-B8-O9 170°; C7-B8-O9-H25 -179°; C7-B8-O10-H26 179° | 0.213 |
| 5 | H20-N1-C2-C3 25°; C3-C4-O5-H23 -179°; C6-C7-B8-O9 -160°; C7-B8-O9-H25 -179°; C7-B8-O10-H26 -179° | 0.312 |

Nc1cc(O)cc(/N=N/[C@@H]2NCCS2)c1

| conformer | shape | energy above the lowest (eV) |
| --- | --- | --- |
| 1 | H16-N1-C2-C3 -157°; C3-C4-O5-H19 179°; C6-C7-N8-N9 4°; N8-N9-C10-N11 -142° | 0.000 |
| 2 | H16-N1-C2-C3 27°; C3-C4-O5-H19 179°; C6-C7-N8-N9 -177°; N8-N9-C10-N11 -142° | 0.011 |
| 3 | H16-N1-C2-C3 158°; C3-C4-O5-H19 -180°; C6-C7-N8-N9 8°; N8-N9-C10-N11 -143° | 0.034 |
| 4 | H16-N1-C2-C3 158°; C3-C4-O5-H19 1°; C6-C7-N8-N9 12°; N8-N9-C10-N11 -142° | 0.071 |

Nc1cc(O)ccc1[C@@H](Br)C=O

| conformer | shape | energy above the lowest (eV) |
| --- | --- | --- |
| 1 | H13-N1-C2-C3 -12°; C3-C4-O5-H16 179°; C7-C8-C9-Br10 -20°; C8-C9-C11-O12 98°; hydrogen bond N1-H···O12 2.15 Å | 0.000 |
| 2 | H13-N1-C2-C3 -144°; C3-C4-O5-H16 179°; C7-C8-C9-Br10 120°; C8-C9-C11-O12 121° | 0.038 |
| 3 | H13-N1-C2-C3 -13°; C3-C4-O5-H16 179°; C7-C8-C9-Br10 109°; C8-C9-C11-O12 -140° | 0.042 |
| 4 | H13-N1-C2-C3 14°; C3-C4-O5-H16 1°; C7-C8-C9-Br10 -108°; C8-C9-C11-O12 114° | 0.066 |
| 5 | H13-N1-C2-C3 142°; C3-C4-O5-H16 -179°; C7-C8-C9-Br10 111°; C8-C9-C11-O12 -11°; hydrogen bond N1-H···O12 2.05 Å | 0.079 |

Nc1cc(O)ncn1

| conformer | shape | energy above the lowest (eV) |
| --- | --- | --- |
| 1 | H9-N1-C2-C3 21°; C3-C4-O5-H12 180° | 0.000 |
| 2 | H9-N1-C2-C3 22°; C3-C4-O5-H12 1° | 0.220 |

Nc1cc(OC(F)(F)F)cc(Nc2ccccc2)c1B(O)O

| conformer | shape | energy above the lowest (eV) |
| --- | --- | --- |
| 1 | H23-N1-C2-C3 -166°; C3-C4-O5-C6 -177°; C4-O5-C6-F7 178°; C10-C11-N12-C13 84°; C11-N12-C13-C14 -159°; hydrogen bond N1-H···O21 1.93 Å | 0.000 |
| 2 | H23-N1-C2-C3 20°; C3-C4-O5-C6 168°; C4-O5-C6-F7 68°; C10-C11-N12-C13 24°; C11-N12-C13-C14 -131°; hydrogen bond N1-H···O22 1.94 Å | 0.013 |
| 3 | H23-N1-C2-C3 -21°; C3-C4-O5-C6 6°; C4-O5-C6-F7 178°; C10-C11-N12-C13 24°; C11-N12-C13-C14 53°; hydrogen bond N1-H···O22 1.92 Å | 0.020 |
| 4 | H23-N1-C2-C3 -10°; C3-C4-O5-C6 175°; C4-O5-C6-F7 -58°; C10-C11-N12-C13 10°; C11-N12-C13-C14 -129° | 0.179 |
| 5 | H23-N1-C2-C3 160°; C3-C4-O5-C6 0°; C4-O5-C6-F7 61°; C10-C11-N12-C13 -19°; C11-N12-C13-C14 150°; hydrogen bond N1-H···O21 1.93 Å; hydrogen bond N12-H···O22 1.88 Å | 0.195 |